Calculated heats of reaction (isolated molecules, 298.15 K, ±3 kJ/mol):

reaction	type	reaction enthalpy (kJ/mol)
CN(CCl)N1CCC(C(N)=O)CC1=O + Cl (hydrogen chloride) -> CN(C)N1CCC(C(N)=O)CC1=O + ClCl (chlorine)	reverse of the chlorination of a saturated carbon	126.4
CN(C)N1C(=O)CC(C(N)=O)CC1Cl + Cl (hydrogen chloride) -> CN(C)N1CCC(C(N)=O)CC1=O + ClCl (chlorine)	reverse of the chlorination of a saturated carbon	138.8
CC1CCN(N(C)C)C(=O)C1 + NC=O (formamide) -> CN(C)N1CCC(C(N)=O)CC1=O + C (methane)	reverse of the exchange of groups with methane	-32.2
CN(C)N1CCC(C(=O)O)CC1=O + N (ammonia) -> CN(C)N1CCC(C(N)=O)CC1=O + O (water)	reverse of the hydrolysis of the C(=O)-N bond	-5.8
CN(CCl)N1CCC(C=O)CC1=O + Cl (hydrogen chloride) -> CN(C)N1CCC(C=O)CC1=O + ClCl (chlorine)	reverse of the chlorination of a saturated carbon	126.3
CN(C)N1CCC(CO)CC1=O -> CN(C)N1CCC(C=O)CC1=O + [H][H] (hydrogen)	reverse of the hydrogenation of the C=O bond	74.5
CN(C)N1CCC(C(O)C#N)CC1=O -> CN(C)N1CCC(C=O)CC1=O + C#N (hydrogen cyanide)	reverse of the addition of hydrogen cyanide to the carbonyl group	58.2
C=O (formaldehyde) + CC1CCN(N(C)C)C(=O)C1 -> CN(C)N1CCC(C=O)CC1=O + C (methane)	reverse of the exchange of groups with methane	-37.9
CN=CC1CCN(N(C)C)C(=O)C1 + O (water) -> CN(C)N1CCC(C=O)CC1=O + CN (methylamine)	reverse of the imine formation with methylamine	23.0
CN(C)N1CCC(C(=O)O)CC1=O + O (water) -> CN(C)N1CCC(C=O)CC1=O + OO (hydrogen peroxide)	reverse of the oxidation of the C(=O)-H group with hydrogen peroxide	370.8
COC(O)C1CCN(N(C)C)C(=O)C1 -> CN(C)N1CCC(C=O)CC1=O + CO (methanol)	reverse of the addition of methanol to the carbonyl group	52.5
CN(C)N1CCC(C(O)O)CC1=O -> CN(C)N1CCC(C=O)CC1=O + O (water)	reverse of the hydration of the carbonyl group	32.3